Tautomeric equilibria (calculated, isolated molecules, 298.15 K, machine-learned potential, ±3 kJ/mol):

tautomer A: tautomer B; ΔH (A to B) (kJ/mol); ΔG (A to B) (kJ/mol)
- CC(=O)OC(CN)C[Si](C)(C)C: C=C(O)OC(CN)C[Si](C)(C)C; 107; 111
- CC(=O)NC1CCCC(C(C)(C)C)C1: CC(O)=NC1CCCC(C(C)(C)C)C1; 54; 56
- CC(=O)NC1CCCC(C(C)(C)C)C1: C=C(O)NC1CCCC(C(C)(C)C)C1; 104; 107